**Bond strengths (computed, isolated molecules, 298.15 K, ±1.9 kJ/mol)**

**CC(C)(CN)C(=O)O**

bond: radicals formed; bond dissociation enthalpy (kJ/mol)
O-H: CC(C)(CN)C([O])=O + hydrogen atom ([H]); 460
C-O: CC(C)([C]=O)CN + hydroxyl radical ([OH]); 458
C-H: [CH2]C(C)(CN)C(=O)O + hydrogen atom ([H]); 427
N-H: CC(C)(C[NH])C(=O)O + hydrogen atom ([H]); 424
C-H: CC(C)([CH]N)C(=O)O + hydrogen atom ([H]); 396
C-C: C[C](C)CN + O=[C]O; 384
C-N: [CH2]C(C)(C)C(=O)O + amino radical ([NH2]); 369
C-C: methyl radical ([CH3]) + C[C](CN)C(=O)O; 345
C-C: C[C](C)C(=O)O + [CH2]N; 309

**CC(C)(CN)C(F)(F)F**

C-F: CC(C)(CN)[C](F)F + fluorine atom ([F]); 532
C-H: [CH2]C(C)(CN)C(F)(F)F + hydrogen atom ([H]); 430
N-H: CC(C)(C[NH])C(F)(F)F + hydrogen atom ([H]); 414
C-C: C[C](C)CN + F[C](F)F; 413
C-H: CC(C)([CH]N)C(F)(F)F + hydrogen atom ([H]); 388
C-C: methyl radical ([CH3]) + C[C](CN)C(F)(F)F; 374
C-N: [CH2]C(C)(C)C(F)(F)F + amino radical ([NH2]); 360
C-C: C[C](C)C(F)(F)F + [CH2]N; 338

**CC(C)(CN)C(N)=O**

N-H: CC(C)(CN)C([NH])=O + hydrogen atom ([H]); 473
C-H: [CH2]C(C)(CN)C(N)=O + hydrogen atom ([H]); 427
N-H: CC(C)(C[NH])C(N)=O + hydrogen atom ([H]); 419
C-N: CC(C)([C]=O)CN + amino radical ([NH2]); 416
C-H: CC(C)([CH]N)C(N)=O + hydrogen atom ([H]); 389
C-N: [CH2]C(C)(C)C(N)=O + amino radical ([NH2]); 368
C-C: C[C](C)CN + N[C]=O; 363
C-C: methyl radical ([CH3]) + C[C](CN)C(N)=O; 344
C-C: C[C](C)C(N)=O + [CH2]N; 319

**CC(C)(CN)CC#N**

C-C: [CH2]C(C)(C)CN + [C]#N; 517
C-H: [CH2]C(C)(CN)CC#N + hydrogen atom ([H]); 428
N-H: CC(C)(C[NH])CC#N + hydrogen atom ([H]); 415
C-H: CC(C)([CH]C#N)CN + hydrogen atom ([H]); 393
C-H: CC(C)([CH]N)CC#N + hydrogen atom ([H]); 390
C-C: methyl radical ([CH3]) + C[C](CN)CC#N; 374
C-N: [CH2]C(C)(C)CC#N + amino radical ([NH2]); 366
C-C: C[C](C)CN + [CH2]C#N; 349
C-C: C[C](C)CC#N + [CH2]N; 344